## Bonds broken and formed, computed (gas phase, 298.15 K, bond dissociation enthalpies in kJ/mol, ±1.8 kJ/mol)

C#CC=NO + S → C#CS + C=NO; broken C-C in C#CC=NO 545.8, S-H in S 380.5; formed C-S in C#CS 449.8, C-H in C=NO 440.4; ΔH 926.3 - 890.2 = 36.1 kJ/mol